Computed reaction energies (isolated molecules, 298.15 K, from a machine-learned potential, ±0.6 kcal/mol)

{"reaction": "hydrogen cyanide (C#N) + CCNC(=O)NCN = N#CCNC(=O)NCN + methane (C)", "reaction_enthalpy_kcal_per_mol": -6.2}
{"reaction": "N#CCN + NCNC(=O)O = N#CCNC(=O)NCN + water (O)", "reaction_enthalpy_kcal_per_mol": -1.6}
{"reaction": "N#CCNC(=O)NC(N)Cl + hydrogen chloride (Cl) = N#CCNC(=O)NCN + chlorine (ClCl)", "reaction_enthalpy_kcal_per_mol": 32.3}
{"reaction": "acetonitrile (CC#N) + CNC(=O)NCN = N#CCNC(=O)NCN + methane (C)", "reaction_enthalpy_kcal_per_mol": 0.1}
{"reaction": "C=C(C)C(=C)C(O)CO = C=C(C)C(=C)C1CO1 + water (O)", "reaction_enthalpy_kcal_per_mol": 20.5}
{"reaction": "C=C(C)C(Br)(CBr)C1CO1 = C=C(C)C(=C)C1CO1 + bromine (BrBr)", "reaction_enthalpy_kcal_per_mol": 23.9}
{"reaction": "C=C(C)C(C)(Cl)C1CO1 = C=C(C)C(=C)C1CO1 + hydrogen chloride (Cl)", "reaction_enthalpy_kcal_per_mol": 12.1}
{"reaction": "C=C(C)C(CO)C1CO1 = C=C(C)C(=C)C1CO1 + water (O)", "reaction_enthalpy_kcal_per_mol": 4.8}
{"reaction": "CC=CCCC + formamide (NC=O) = CCCC=CC(N)=O + methane (C)", "reaction_enthalpy_kcal_per_mol": -9.4}
{"reaction": "CCCCC(Br)C(N)=O = CCCC=CC(N)=O + hydrogen bromide (Br)", "reaction_enthalpy_kcal_per_mol": 14.1}
{"reaction": "NC(=O)C=CCCCCl + hydrogen chloride (Cl) = CCCC=CC(N)=O + chlorine (ClCl)", "reaction_enthalpy_kcal_per_mol": 29.6}
{"reaction": "CCC(Cl)C=CC(N)=O + hydrogen chloride (Cl) = CCCC=CC(N)=O + chlorine (ClCl)", "reaction_enthalpy_kcal_per_mol": 30.3}
{"reaction": "CCO[SiH3] + formamide (NC=O) = NC(=O)CO[SiH3] + methane (C)", "reaction_enthalpy_kcal_per_mol": -8.4}
{"reaction": "acetamide (CC(N)=O) + CO[SiH3] = NC(=O)CO[SiH3] + methane (C)", "reaction_enthalpy_kcal_per_mol": -5.9}
{"reaction": "ammonia (N) + O=C(O)CO[SiH3] = NC(=O)CO[SiH3] + water (O)", "reaction_enthalpy_kcal_per_mol": -4.3}
{"reaction": "NC(=O)C(Cl)O[SiH3] + hydrogen chloride (Cl) = NC(=O)CO[SiH3] + chlorine (ClCl)", "reaction_enthalpy_kcal_per_mol": 29.5}